Electron affinities of radicals (computed, gas phase, 298.15 K, from a machine-learned potential, ±0.5 kcal/mol):

radical: anion, electron affinity (kcal/mol)
CC(F)CC[NH]: CC(F)CC[NH-], 22.5
CN(C)[C]1CC(N(C)C)OC1=O: CN(C)[C-]1CC(N(C)C)OC1=O, 28.6
COCCC=N[O]: COCCC=N[O-], 36.8
O=C(O)[C]1CCCSC1: O=C(O)[C-]1CCCSC1, 41.9
[CH2]C(=O)ON=CCOC: [CH2-]C(=O)ON=CCOC, 46.8
COC1CC(C[O])CO1: COC1CC(C[O-])CO1, 49.0
C=COC(=O)[CH]P(C)C: C=COC(=O)[CH-]P(C)C, 54.6
C#Cc1cnc(C([NH])=O)cn1: C#Cc1cnc(C([NH-])=O)cn1, 77.3
[O]C(=O)C1CCCSC1: O=C([O-])C1CCCSC1, 83.4
[O]C(=O)c1ccc2ccc(Cl)cc2n1: O=C([O-])c1ccc2ccc(Cl)cc2n1, 87.2
[C]#Cc1cnc(C(N)=O)cn1: [C-]#Cc1cnc(C(N)=O)cn1, 90.3